Calculated proton affinities (isolated molecules, 298.15 K, machine-learned potential, ±0.03 eV)

**C=C(C(C)=O)c1cocc1OCC(Cn1cnnn1)OC(F)(F)F**

ion formed: atom, proton affinity (eV)
C=C(C(C)=O)c1cocc1OCC(Cn1c[nH+]nn1)OC(F)(F)F: N, 9.630
C=C(C(C)=O)c1cocc1OCC(Cn1cn[nH+]n1)OC(F)(F)F: N, 9.427
C=C(C(C)=O)c1cocc1OCC(Cn1cnn[nH+]1)OC(F)(F)F: N, 9.398
C=C(C(C)=[OH+])c1cocc1OCC(Cn1cnnn1)OC(F)(F)F: O, 9.089

**C=C(C(C)C)C1(F)CC(NN)CC1(SC)S(=O)(=O)c1ncccn1**

C=C(C(C)C)C1(F)CC([NH2+]N)CC1(SC)S(=O)(=O)c1ncccn1: N, 10.294
C=C(C(C)C)C1(F)CC(N[NH3+])CC1(SC)S(=O)(=O)c1ncccn1: N, 9.685
C=C(C(C)C)C1(F)CC(NN)CC1(SC)S(=O)(=O)c1nccc[nH+]1: N, 9.525
C=C(C(C)C)C1(F)CC(NN)CC1([SH+]C)S(=O)(=O)c1ncccn1: S, 9.028
C=C(C(C)C)C1(F)CC(NN)CC1(SC)S(=O)(=[OH+])c1ncccn1: O, 8.950

**C=C(C(N)=O)C1CCC1**

C=C(C(N)=[OH+])C1CCC1: O, 9.251

**C=C(C)c1cc(COc2ccc3cc[nH]c3c2)c(C(C)=O)cc1Cl**

C=C(C)c1cc(COc2ccc3cc[nH]c3c2)c(C(C)=[OH+])cc1Cl: O, 9.527